# Computed conformers (gas phase, atoms numbered as in the SMILES, hydrogens last, machine-learned potential, ±0.4 kJ/mol)

## NCc1ccnc(S(=O)(=O)Nc2snc3nnnc(Cl)c23)n1

conformer,shape,energy above the lowest (kJ/mol)
1,H23-N1-C2-C3 159°; N1-C2-C3-C4 -12°; N6-C7-S8-O9 -85°; C7-S8-N11-C12 -63°; S8-N11-C12-S13 -42°,0.00
2,H23-N1-C2-C3 77°; N1-C2-C3-C4 -111°; N6-C7-S8-O9 -82°; C7-S8-N11-C12 -59°; S8-N11-C12-S13 -44°,0.57
3,H23-N1-C2-C3 -61°; N1-C2-C3-C4 -122°; N6-C7-S8-O9 -58°; C7-S8-N11-C12 64°; S8-N11-C12-S13 38°,5.13
4,H23-N1-C2-C3 -64°; N1-C2-C3-C4 158°; N6-C7-S8-O9 -133°; C7-S8-N11-C12 -67°; S8-N11-C12-S13 -34°,5.57
5,H23-N1-C2-C3 174°; N1-C2-C3-C4 131°; N6-C7-S8-O9 -140°; C7-S8-N11-C12 -67°; S8-N11-C12-S13 -32°,7.38

## O=N[C@H](CCC(=O)O)Oc1ccccc1

conformer,shape,energy above the lowest (kJ/mol)
1,O1-N2-C3-C4 118°; N2-C3-C4-C5 176°; C3-C4-C5-C6 -68°; C4-C5-C6-O7 -1°; C5-C6-O8-H21 180°,0.00
2,O1-N2-C3-C4 120°; N2-C3-C4-C5 61°; C3-C4-C5-C6 68°; C4-C5-C6-O7 1°; C5-C6-O8-H21 -180°,5.09
3,O1-N2-C3-C4 -83°; N2-C3-C4-C5 -179°; C3-C4-C5-C6 -180°; C4-C5-C6-O7 0°; C5-C6-O8-H21 180°,6.16
4,O1-N2-C3-C4 -82°; N2-C3-C4-C5 -62°; C3-C4-C5-C6 -180°; C4-C5-C6-O7 -1°; C5-C6-O8-H21 180°,7.43
5,O1-N2-C3-C4 127°; N2-C3-C4-C5 62°; C3-C4-C5-C6 69°; C4-C5-C6-O7 -1°; C5-C6-O8-H21 -180°,8.05